# Computed geometry (gas phase, Å, at the energy minimum)

31
C12H15NO2S
H -3.909 -1.686 -2.942
S 2.523 1.446 -1.195
C -2.349 -0.358 0.986
H 1.156 -0.343 -0.517
C 1.030 0.996 1.159
O 2.919 -0.370 0.578
C -2.186 -0.158 -1.769
N -4.198 -1.490 -1.998
C -0.303 0.988 1.309
C 2.687 -1.614 1.090
H 4.048 1.927 0.572
H 2.670 3.087 0.512
C -3.290 -0.995 0.194
H -4.668 -2.277 -1.582
C 3.401 2.526 -0.065
H 1.521 -3.230 1.638
H 3.622 -2.066 1.388
H -2.423 -0.437 2.063
H -2.138 -0.049 -2.845
H 3.992 3.201 -0.679
H -0.479 1.089 -1.433
C -3.216 -0.909 -1.199
H -4.094 -1.556 0.653
C -1.294 0.368 0.422
C 1.789 0.322 0.076
O 1.403 2.238 -1.760
C -1.241 0.473 -0.972
H 1.639 1.465 1.922
H -0.697 1.440 2.213
H 0.568 -1.796 0.955
C 1.517 -2.234 1.225
SMILES: C=CO[C@@H](/C=C\c1ccc(N)cc1)[S@](C)=O

41
C14H23NO2Si
H -0.237 -0.810 -0.348
H -2.503 0.156 2.945
C -0.695 1.079 2.225
C -1.451 0.036 2.727
C -1.295 0.179 -4.094
H 0.498 2.610 -2.527
H -2.230 -0.381 -4.139
H -0.524 -0.423 -4.579
H -2.365 2.505 -2.105
H 2.290 -0.470 1.965
O 2.317 0.565 -0.687
Si -0.843 0.568 -2.323
C 1.447 2.044 1.317
H 2.181 -0.754 -2.295
C 0.667 0.917 1.944
C 2.915 -0.166 -1.746
H 3.626 -0.836 -1.273
H -1.163 2.037 2.038
H -0.694 -3.871 2.792
N 0.955 2.282 -0.040
C -1.103 -3.436 3.706
C 1.242 -0.321 2.189
H -0.314 -3.368 4.457
C -0.607 -1.013 -1.356
H 1.291 2.963 1.881
H -1.425 1.090 -4.680
O -1.682 -2.172 3.456
C 1.384 1.524 -0.964
H 2.512 1.807 1.335
H 0.089 -1.697 -1.844
C 0.771 1.574 -2.325
H -1.904 -4.065 4.078
H -1.562 -1.533 -1.259
H 1.443 1.242 -3.113
C 0.496 -1.386 2.702
H -3.095 1.048 -1.424
C -2.163 1.606 -1.521
C -0.856 -1.206 2.965
H -1.838 1.916 -0.528
H 3.446 0.493 -2.433
H 0.980 -2.334 2.880
SMILES: CO/C(C[Si](C)(C)C)=N\Cc1ccc(OC)cc1

26
C9H12F2N2O
N -0.835 1.902 -1.664
H 0.009 2.134 0.710
H -1.479 2.071 -2.426
H 0.677 -1.725 -0.996
N 3.303 -0.459 2.507
C 1.549 0.961 1.618
C 0.927 -0.958 -0.278
C 0.225 0.245 -0.279
H 0.097 2.151 -1.969
H -2.346 -1.866 -1.150
H -3.018 0.588 -1.446
C 0.548 1.198 0.688
C 2.255 -0.244 1.611
C -2.599 -1.162 -0.361
H -2.423 0.877 0.195
C -0.891 0.512 -1.274
C -2.288 0.271 -0.699
F -1.954 -1.548 0.772
F -3.934 -1.275 -0.103
H 2.467 -2.140 0.629
H 1.789 1.716 2.356
H 3.228 0.067 3.362
O -0.808 -0.383 -2.387
H 3.494 -1.429 2.693
H 0.076 -0.304 -2.757
C 1.932 -1.200 0.649
SMILES: Nc1ccc([C@@](N)(O)CC(F)F)cc1

29
C12H13F3S
C 0.816 -0.733 -1.311
H 0.108 -1.691 -3.098
H 0.914 2.351 1.524
H 1.698 -1.357 -1.240
C 1.545 0.378 0.804
H -2.307 1.503 -1.589
C -0.075 -0.927 -2.357
H 2.504 -0.060 0.521
H -0.729 1.829 0.268
H 2.648 2.314 1.149
F -3.152 -1.227 -3.171
H -2.236 -1.675 2.154
C -2.200 -0.356 -3.545
C -1.196 -1.577 1.852
H -1.147 -1.462 0.772
C -1.205 -0.122 -2.450
C -1.433 0.873 -1.507
F -2.828 0.769 -3.902
F -1.629 -0.860 -4.644
C -0.535 1.059 -0.463
H 2.996 0.679 3.026
H 1.538 1.402 3.734
S -0.541 -0.130 2.702
C 0.598 0.252 -0.345
C 1.962 0.959 2.836
C 1.805 1.727 1.507
H -0.653 -2.469 2.160
H 1.552 -1.228 2.404
C 1.183 -0.221 2.209
SMILES: CS[C@@H]1CC[C@@H]1c1ccc(C(F)(F)F)cc1

26
C11H13NO
O 3.840 0.994 3.076
C -2.348 -0.036 -0.735
C 3.090 0.575 2.034
H -0.612 -1.847 -3.647
C 1.756 0.652 1.896
H 0.694 -1.121 -1.719
H -2.846 0.470 0.083
C 3.133 1.599 4.141
H -4.090 -1.060 -4.133
C -1.103 -1.328 -2.833
C -0.367 -0.916 -1.736
H 1.735 -0.262 -0.061
C -2.480 -1.091 -2.901
H -0.845 0.654 1.298
H 3.876 1.888 4.876
C -0.970 -0.253 -0.659
H 1.136 1.085 2.671
H -4.161 -0.259 -1.858
C 1.095 0.160 0.706
H 2.593 2.482 3.794
H 3.712 0.140 1.264
C -0.235 0.213 0.515
H -2.705 -1.635 -4.842
N -3.228 -1.558 -3.986
H 2.426 0.897 4.587
C -3.095 -0.443 -1.832
SMILES: CO/C=C/C=C/c1ccc(N)cc1

26
C11H13NO
C 1.504 -1.068 1.106
H 1.921 -1.752 1.836
H 0.955 2.104 -2.654
H -2.422 -0.998 -1.407
C 2.020 0.828 -0.443
H 3.414 -0.345 0.711
N -4.152 -1.429 0.559
C -0.770 -1.379 2.046
C 2.984 1.537 -1.053
C -0.583 -1.009 -0.307
C -2.767 -1.296 0.690
H 0.019 -0.879 -1.196
H 4.032 1.320 -0.899
H -4.667 -1.214 1.396
O 2.830 2.570 -1.908
H -2.755 -1.637 2.810
H 0.977 1.060 -0.602
H 1.550 3.765 -2.894
C -2.150 -1.451 1.933
H -0.313 -1.501 3.019
C -1.963 -1.085 -0.430
C 1.494 2.936 -2.197
C 2.360 -0.238 0.479
C 0.046 -1.135 0.936
H 0.972 3.248 -1.291
H -4.538 -0.953 -0.238
SMILES: CO/C=C/C=C\c1ccc(N)cc1